Relaxed molecules, computed positions (Å). Atoms in the order of the SMILES, hydrogens last

atom x y z
O1 -0.04 1.21 4.58
N2 -0.37 0.62 3.56
O3 -1.36 -0.09 3.46
C4 0.49 0.83 2.42
C5 0.33 0.29 1.20
C6 -0.69 -0.61 0.70
C7 -0.67 -1.09 -0.56
C8 0.35 -0.78 -1.59
C9 -0.10 -0.36 -2.96
C10 0.57 0.64 -2.07
H11 1.31 1.49 2.67
H12 1.09 0.57 0.49
H13 -1.49 -0.90 1.37
H14 -1.45 -1.78 -0.85
H15 1.23 -1.41 -1.57
H16 0.45 -0.73 -3.81
H17 -1.17 -0.25 -3.11
H18 1.57 0.94 -2.31
H19 -0.05 1.40 -1.62

Bonds of each atom but hydrogen, with their lengths:
O1: N2 1.22
N2: O1 1.22, O3 1.22, C4 1.44
O3: N2 1.22
C4: N2 1.44, C5 1.34, H11 1.08
C5: C4 1.34, C6 1.45, H12 1.08
C6: C5 1.45, C7 1.35, H13 1.08
C7: C6 1.35, C8 1.48, H14 1.08
C8: C7 1.48, C9 1.50, C10 1.51, H15 1.08
C9: C8 1.50, C10 1.50, H16 1.08, H17 1.09
C10: C8 1.51, C9 1.50, H18 1.07, H19 1.08

Double bonds: O1=N2, C4=C5, C6=C7

SMILES: O=[N+]([O-])/C=C\C=C/C1CC1

atom x y z
C1 -2.82 -0.33 1.17
C2 -1.71 -0.35 2.00
C3 -0.67 0.55 1.82
C4 -0.74 1.48 0.79
O5 0.22 2.41 0.50
C6 1.42 2.38 1.22
S7 2.50 0.96 0.87
S8 2.98 1.28 -1.07
C9 1.60 0.49 -1.98
C10 1.37 -0.94 -1.62
C11 0.24 -1.47 -1.06
C12 0.34 -2.88 -0.84
C13 1.55 -3.38 -1.24
S14 2.57 -2.15 -1.87
C15 -1.86 1.51 -0.05
C16 -2.89 0.60 0.14
H17 -3.62 -1.04 1.31
H18 -1.64 -1.08 2.80
H19 0.19 0.50 2.47
H20 1.25 2.37 2.30
H21 1.95 3.29 0.94
H22 1.89 0.60 -3.02
H23 0.69 1.06 -1.80
H24 -0.63 -0.88 -0.81
H25 -0.44 -3.48 -0.41
H26 1.90 -4.39 -1.19
H27 -1.89 2.24 -0.84
H28 -3.75 0.63 -0.52

Bonds of each atom but hydrogen, with their lengths:
C1: C2 1.39, C16 1.39, H17 1.08
C2: C1 1.39, C3 1.39, H18 1.09
C3: C2 1.39, C4 1.39, H19 1.08
C4: C3 1.39, O5 1.37, C15 1.40
O5: C4 1.37, C6 1.40
C6: O5 1.40, S7 1.82, H20 1.09, H21 1.09
S7: C6 1.82, S8 2.02
S8: S7 2.02, C9 1.83
C9: S8 1.83, C10 1.49, H22 1.09, H23 1.09
C10: C9 1.49, C11 1.37, S14 1.72
C11: C10 1.37, C12 1.43, H24 1.08
C12: C11 1.43, C13 1.37, H25 1.07
C13: C12 1.37, S14 1.72, H26 1.07
S14: C10 1.72, C13 1.72
C15: C4 1.40, C16 1.39, H27 1.08
C16: C1 1.39, C15 1.39, H28 1.08

Aromatic bonds: C1:C2, C1:C16, C2:C3, C3:C4, C4:C15, C10:C11, C10:S14, C11:C12, C12:C13, C13:S14, C15:C16

SMILES: c1ccc(OCSSCc2cccs2)cc1